# Bond lengths and angles of C/N=N/CCC#N, computed (gas phase, atoms numbered as in the SMILES, hydrogens last)

bond: length (Å)
- C1-N2: 1.459
- N2=N3: 1.239
- N3-C4: 1.464
- C4-C5: 1.526
- C5-C6: 1.463
- C6#N7: 1.156

angle: value (degrees)
- C1-N2-N3: 112.7
- N2-N3-C4: 112.2
- N3-C4-C5: 108.6
- C4-C5-C6: 111.8
- C5-C6-N7: 179.1